# Computed conformers (isolated molecules, atoms numbered as in the SMILES, hydrogens last, ±0.1 kcal/mol)

## N#Cc1ccc([C@@H]2N[C@H]2C2CCC2)cc1

conformer: shape | ΔE (kcal/mol)
1: C5-C6-C7-N8 14°; N8-C9-C10-C11 -88° | 0.00
2: C5-C6-C7-N8 -173°; N8-C9-C10-C11 -90° | 0.71
3: C5-C6-C7-N8 -78°; N8-C9-C10-C11 38° | 1.90
4: C5-C6-C7-N8 111°; N8-C9-C10-C11 -91° | 2.57
5: C5-C6-C7-N8 122°; N8-C9-C10-C11 -75° | 3.09

## N#Cc1ccc([C@@H]2N[C@@H]2CC(=O)O)cc1

1: C5-C6-C7-N8 165°; N8-C9-C10-C11 -153°; C9-C10-C11-O12 3°; C10-C11-O13-H23 -179° | 0.00
2: C5-C6-C7-N8 175°; N8-C9-C10-C11 85°; C9-C10-C11-O12 12°; C10-C11-O13-H23 -179° | 0.65
3: C5-C6-C7-N8 175°; N8-C9-C10-C11 61°; C9-C10-C11-O12 133°; C10-C11-O13-H23 7°; hydrogen bond O13-H···N8 1.90 Å | 1.94
4: C5-C6-C7-N8 154°; N8-C9-C10-C11 -160°; C9-C10-C11-O12 8°; C10-C11-O13-H23 -179° | 3.09
5: C5-C6-C7-N8 -30°; N8-C9-C10-C11 -25°; C9-C10-C11-O12 50°; C10-C11-O13-H23 -178°; hydrogen bond N8-H···O12 2.11 Å | 4.32